Heats of reaction (computed, gas phase, 298.15 K, from a machine-learned potential, ±0.7 kcal/mol)

| reaction | type | heat of reaction (kcal/mol) | ΔG (kcal/mol) |
| --- | --- | --- | --- |
| CC(=O)Oc1cc(Cl)[nH]n1 + O[N+](=O)[O-] → CC(=O)Oc1n[nH]c(Cl)c1[N+](=O)[O-] + O | nitration of the aromatic ring with nitric acid | -23.7 | -21.8 |
| CC(=O)Oc1cc(Cl)[nH]n1 + ClCl → O=C(CCl)Oc1cc(Cl)[nH]n1 + Cl | chlorination of a saturated carbon | -22.5 | -21.7 |
| CC(=O)Oc1cc(Cl)[nH]n1 + O → CC(=O)O + Oc1cc(Cl)[nH]n1 | hydrolysis of the C(=O)-O bond | -4.3 | -5.5 |
| CC(=O)Oc1cc(Cl)[nH]n1 + C → CC + O=COc1cc(Cl)[nH]n1 | exchange of groups with methane | 10.4 | 10.2 |
| CC(=O)Oc1cc(Cl)[nH]n1 + ClCl → CC(=O)Oc1n[nH]c(Cl)c1Cl + Cl | chlorination of the aromatic ring | -24.5 | -24.0 |
| CNC(=O)COP(=O)(O)O + ClCl → CNC(=O)C(Cl)OP(=O)(O)O + Cl | chlorination of a saturated carbon | -28.4 | -27.4 |
| CNC(=O)COP(=O)(O)O + C → CCOP(=O)(O)O + CNC=O | exchange of groups with methane | 10.2 | 6.3 |
| CNC(=O)COP(=O)(O)O + O → CNC(=O)CO + O=P(O)(O)O | hydrolysis of the phosphate | 4.4 | 1.8 |
| CNC(=O)COP(=O)(O)O + ClCl → O=C(COP(=O)(O)O)NCCl + Cl | chlorination of a saturated carbon | -28.0 | -26.8 |
| CNC(=O)COP(=O)(O)O + O → CN + O=C(O)COP(=O)(O)O | hydrolysis of the C(=O)-N bond | 8.8 | 8.2 |
| CNC(=O)COP(=O)(O)O + C → CNC(C)=O + COP(=O)(O)O | exchange of groups with methane | 7.6 | 2.8 |
| C#Cc1cccc(NCC=O)c1 + [H][H] → C#Cc1cccc(NCCO)c1 | hydrogenation of the C=O bond | -17.4 | -8.8 |
| C#Cc1cccc(NCC=O)c1 + O[N+](=O)[O-] → C#Cc1cc(NCC=O)ccc1[N+](=O)[O-] + O | nitration of the aromatic ring with nitric acid | -27.1 | -25.6 |
| C#Cc1cccc(NCC=O)c1 + O[N+](=O)[O-] → C#Cc1cc(NCC=O)cc([N+](=O)[O-])c1 + O | nitration of the aromatic ring with nitric acid | -30.3 | -28.9 |
| C#Cc1cccc(NCC=O)c1 + CO → C#Cc1cccc(NCC(O)OC)c1 | addition of methanol to the carbonyl group | -13.3 | -0.1 |
| C#Cc1cccc(NCC=O)c1 + CN → C#Cc1cccc(NCC=NC)c1 + O | imine formation with methylamine | -5.7 | -4.2 |
| C#Cc1cccc(NCC=O)c1 + ClCl → C#Cc1cccc(NCC=O)c1Cl + Cl | chlorination of the aromatic ring | -28.9 | -28.1 |
| C#Cc1cccc(NCC=O)c1 + ClCl → C#Cc1ccc(Cl)c(NCC=O)c1 + Cl | chlorination of the aromatic ring | -30.0 | -29.5 |
| C#Cc1cccc(NCC=O)c1 + C#N → C#Cc1cccc(NCC(O)C#N)c1 | addition of hydrogen cyanide to the carbonyl group | -13.3 | -1.8 |